Calculated reaction thermochemistry (gas phase, 298.15 K, from a machine-learned potential, ±3 kJ/mol):

| reaction | type | heat of reaction (kJ/mol) | ΔG (kJ/mol) | log10 K |
| --- | --- | --- | --- | --- |
| CC(=O)CNC(=O)CC=O + C#N = CC(O)(C#N)CNC(=O)CC=O | addition of hydrogen cyanide to the carbonyl group | -58.6 | -2.6 | 0.5 |
| CC(=O)CNC(=O)CC=O + OO = CC(=O)CNC(=O)CC(=O)O + O | oxidation of the C(=O)-H group with hydrogen peroxide | -376.1 | -366.7 | 64.2 |
| CC(=O)CNC(=O)CC=O + ClCl = CC(=O)CNC(=O)C(Cl)C=O + Cl | chlorination of a saturated carbon | -108.3 | -103.9 | 18.2 |
| CC(=O)CNC(=O)CC=O + CO = COC(C)(O)CNC(=O)CC=O | addition of methanol to the carbonyl group | -46.5 | 15.7 | -2.8 |
| CC(=O)CNC(=O)CC=O + CN = CN=C(C)CNC(=O)CC=O + O | imine formation with methylamine | -6.2 | -0.2 | 0.0 |
| CC(=O)CNC(=O)CC=O + [H][H] = CC(O)CNC(=O)CC=O | hydrogenation of the C=O bond | -65.2 | -21.0 | 3.7 |
| CC(=O)CNC(=O)CC=O + O = CC(=O)CN + O=CCC(=O)O | hydrolysis of the C(=O)-N bond | 34.2 | 25.2 | -4.4 |
| CC(=O)CNC(=O)CC=O + O = CC(=O)CNC(=O)CC(O)O | hydration of the carbonyl group | -49.5 | 7.3 | -1.3 |
| CC(=O)CNC(=O)CCN + ClCl = CC(=O)CNC(=O)C(Cl)CN + Cl | chlorination of a saturated carbon | -116.6 | -118.2 | 20.7 |
| CC(=O)CNC(=O)CCN + [H][H] = CC(O)CNC(=O)CCN | hydrogenation of the C=O bond | -64.3 | -25.2 | 4.4 |
| CC(=O)CNC(=O)CCN + O = CC(O)(O)CNC(=O)CCN | hydration of the carbonyl group | -32.3 | 19.2 | -3.4 |
| CC(=O)CNC(=O)CCN + ClCl = CC(=O)C(Cl)NC(=O)CCN + Cl | chlorination of a saturated carbon | -121.7 | -122.2 | 21.4 |
| CC(=O)CNC(=O)CCN + O = CC(=O)CN + NCCC(=O)O | hydrolysis of the C(=O)-N bond | 31.1 | 18.5 | -3.2 |
| CC(=O)CNC(=O)CCN + CN = CN=C(C)CNC(=O)CCN + O | imine formation with methylamine | -3.7 | -2.8 | 0.5 |
| CC(=O)CNC(=O)CCN + C#N = CC(O)(C#N)CNC(=O)CCN | addition of hydrogen cyanide to the carbonyl group | -64.1 | -11.9 | 2.1 |
| CC(=O)CNC(=O)CCN + CO = COC(C)(O)CNC(=O)CCN | addition of methanol to the carbonyl group | -36.0 | 17.6 | -3.1 |